**Bond strengths (calculated, gas phase, 298.15 K, some bonds left out, machine-learned potential, ±0.5 kcal/mol)**

OC(O)(S)COC(F)(F)F:

bond,radicals formed,bond dissociation enthalpy (kcal/mol)
C-F,OC(O)(S)CO[C](F)F + [F],127.8
C-O,[O]CC(O)(O)S + F[C](F)F,103.0
C-H,OC(O)(S)[CH]OC(F)(F)F + [H],101.8
C-O,[CH2]C(O)(O)S + [O]C(F)(F)F,97.4
C-O,[OH] + O[C](S)COC(F)(F)F,95.1
S-H,OC(O)([S])COC(F)(F)F + [H],89.1
C-C,O[C](O)S + [CH2]OC(F)(F)F,86.0
C-S,O[C](O)COC(F)(F)F + [SH],72.0

OC(O)CC1CC1:

bond,radicals formed,bond dissociation enthalpy (kcal/mol)
C-H,OC(O)CC1[CH]C1 + [H],108.9
C-H,OC(O)C[C]1CC1 + [H],107.1
O-H,[O]C(O)CC1CC1 + [H],105.7
C-C,[CH2]C(O)O + [CH]1CC1,100.3
C-O,[OH] + O[CH]CC1CC1,99.8
C-H,OC(O)[CH]C1CC1 + [H],98.4
C-H,O[C](O)CC1CC1 + [H],97.1
C-C,O[CH]O + [CH2]C1CC1,89.0